Calculated positions (Å) and forces (eV/Å, ±0.009), distorted molecules. Atoms in the order of the SMILES, hydrogens last

# C=CCOC(=S)CCC(C)=O

Energy above the relaxed shape: 5.72 eV

Positions:
C1 -0.49 1.65 -2.16
C2 0.78 2.12 -1.55
C3 1.61 1.37 -0.86
O4 0.92 0.21 -0.44
C5 1.79 -0.73 0.39
S6 3.29 -0.63 0.81
C7 0.80 -1.84 0.70
C8 -0.58 -1.54 1.39
C9 -1.61 -1.08 0.33
C10 -2.40 0.15 0.77
O11 -1.59 -1.42 -0.84
H12 -0.63 0.73 -1.72
H13 -0.91 2.13 -2.68
H14 1.26 3.14 -1.83
H15 2.69 1.14 -1.15
H16 1.96 1.98 0.20
H17 1.46 -2.51 1.46
H18 0.51 -2.59 -0.03
H19 -0.25 -0.73 2.17
H20 -0.93 -2.38 2.00
H21 -3.18 0.39 0.04
H22 -1.80 1.03 0.79
H23 -2.75 -0.07 1.83

Forces:
C1 16.65 -8.69 15.46
C2 -6.47 4.94 -7.68
C3 5.76 -2.64 7.41
O4 3.39 -2.28 2.09
C5 -5.69 0.62 -2.56
S6 1.40 0.63 0.13
C7 1.18 -3.19 3.11
C8 2.09 1.91 0.70
C9 1.24 1.98 -0.17
C10 -1.30 -1.31 0.74
O11 -0.19 -0.60 1.07
H12 -1.51 -1.92 -0.15
H13 -11.06 11.93 -12.88
H14 -1.29 -1.58 0.26
H15 -1.64 0.14 -0.57
H16 -0.99 -1.16 -2.18
H17 -1.66 1.32 -1.34
H18 0.75 0.54 -1.09
H19 -1.56 -1.03 -1.34
H20 0.14 -0.08 -0.41
H21 -0.13 -0.42 0.58
H22 0.94 0.28 0.19
H23 -0.05 0.62 -1.38

# N#CCC(=N)c1ccc(N)cc1

Energy above the relaxed shape: 0.59 eV

Positions:
N1 0.28 4.07 -3.17
C2 -0.03 3.31 -2.39
C3 -0.49 2.27 -1.44
C4 0.57 1.19 -1.22
N5 1.69 1.20 -1.88
C6 0.27 0.14 -0.30
C7 1.21 -0.91 -0.03
C8 0.95 -1.89 0.87
C9 -0.26 -2.00 1.53
N10 -0.61 -2.98 2.43
C11 -1.27 -0.97 1.31
C12 -0.96 0.04 0.43
H13 -0.68 2.76 -0.46
H14 -1.36 1.83 -1.78
H15 1.79 1.98 -2.44
H16 2.17 -0.86 -0.54
H17 1.64 -2.69 1.07
H18 0.22 -3.49 2.81
H19 -1.31 -2.83 3.09
H20 -2.18 -0.97 1.83
H21 -1.72 0.81 0.28

Forces:
N1 0.70 1.48 -1.37
C2 -1.06 -1.96 1.61
C3 2.36 1.33 1.62
C4 1.24 1.40 -2.11
N5 -0.99 -2.36 2.48
C6 -0.44 -2.31 1.85
C7 0.06 1.82 -1.09
C8 -0.50 -1.43 0.69
C9 -2.82 2.52 0.36
N10 3.85 -2.19 -0.53
C11 2.87 -0.95 -0.86
C12 0.10 0.90 -0.79
H13 -0.11 -0.28 -0.70
H14 -1.97 -0.76 -0.75
H15 0.05 1.95 -1.49
H16 -0.31 -0.03 0.12
H17 0.58 -0.08 -0.10
H18 -1.68 0.73 -0.55
H19 -1.21 0.58 0.99
H20 -0.96 -0.15 0.55
H21 0.22 -0.19 0.04

# CC(C)/C=C\C=N\S(C)(=O)=O

Energy above the relaxed shape: 8.12 eV

Positions:
C1 0.91 -3.02 0.07
C2 -0.09 -2.14 0.69
C3 -1.26 -2.71 1.47
C4 -0.61 -1.60 -0.78
C5 -0.54 -0.26 -1.39
C6 -0.03 0.83 -0.52
N7 0.19 2.20 -1.18
S8 0.96 3.30 -0.28
C9 -0.06 4.44 -0.22
O10 1.31 2.66 0.97
O11 2.09 3.61 -1.20
H12 1.84 -2.58 -0.53
H13 0.65 -3.87 -0.40
H14 1.63 -3.47 1.06
H15 0.40 -1.44 1.12
H16 -1.81 -3.43 0.87
H17 -2.00 -1.96 1.77
H18 -0.79 -3.00 2.17
H19 -1.25 -2.24 -1.22
H20 -1.20 0.14 -2.32
H21 0.55 0.68 0.44
H22 0.61 5.31 0.15
H23 -0.39 4.78 -1.46
H24 -1.20 4.15 0.32

Forces:
C1 7.02 -0.41 4.23
C2 -4.30 -1.55 -7.83
C3 -5.09 4.37 -9.37
C4 1.02 6.55 1.65
C5 -1.52 -0.94 2.26
C6 2.50 4.47 -3.65
N7 -3.10 -7.17 1.43
S8 8.71 -8.41 -2.26
C9 -7.81 8.17 -1.38
O10 -0.32 1.68 0.39
O11 -2.09 0.60 2.19
H12 -2.48 -0.20 1.13
H13 -1.46 -2.60 -1.64
H14 -1.84 0.81 -2.44
H15 2.77 4.86 3.27
H16 0.36 -0.34 0.38
H17 0.53 0.01 -0.14
H18 4.96 -4.90 9.97
H19 -1.79 -2.57 -1.80
H20 1.95 -1.50 2.04
H21 -1.07 0.10 -0.94
H22 -1.88 -0.88 -0.11
H23 1.14 -1.19 3.85
H24 3.81 1.05 -1.24